# Geometry, calculated (isolated molecules, Å, at the energy minimum)

47
C15H26N2O4
C 0.7865 1.0767 -0.1750
H 0.8111 3.1515 0.4468
H -0.7947 -0.3823 -2.5564
O 2.9877 -1.9341 -2.8839
H -3.7778 -2.5403 0.6228
H 1.1064 -1.2559 3.2859
C 1.7545 -0.1424 0.0096
C 1.8915 -0.9995 -1.2191
H -3.4597 -3.2868 -1.7681
H -2.4260 0.1112 -2.0981
C -3.1798 -2.2923 -1.4268
C 1.5092 0.8318 2.9567
C -1.6164 -0.5992 -1.8836
C -2.3780 -0.8936 0.4679
H 3.8866 -1.8935 -3.2167
C 1.0991 1.6137 -1.5901
O 2.3388 2.1379 -1.6730
H 1.3428 0.9342 4.0306
C 1.2270 2.2060 0.7992
H -0.1320 -0.4062 2.3830
H 2.5941 0.8586 2.8098
C -1.5006 1.9420 -0.1867
H 0.9693 -1.9499 0.9245
H 2.5508 -1.4676 1.4513
H 2.4602 2.3874 -2.5981
N 3.0296 -1.0592 -1.7891
H -3.1969 -0.1799 0.3505
O 0.3576 1.5893 -2.5378
H -0.4331 -1.2467 -0.2552
H -2.1201 -3.0291 0.2744
H 1.0630 -1.5906 -1.6042
H -4.0067 -1.6042 -1.6497
H 2.3071 2.3127 0.7094
H -2.5280 1.6518 0.0119
H -1.4523 2.3528 -1.1988
N -0.6291 0.7909 0.0190
C -2.8808 -2.2748 0.0602
H -0.2273 1.9316 2.3626
C -1.1941 -0.4880 -0.4134
C 1.5552 -1.0786 1.2247
H -2.0797 -0.8742 1.5163
C 0.8563 2.0224 2.2624
H 2.7310 0.3287 0.1182
C 0.9462 -0.5114 2.5031
H 1.1474 2.9383 2.7818
H -1.2545 2.7320 0.5205
O -2.0413 -1.9212 -2.1792
SMILES: CN([C@H]1CCCOC1)[C@@]1(C(=O)O)CCCCC[C@H]1/C=N/O